# Computed bond strengths (gas phase, 298.15 K, some bonds left out, machine-learned potential, ±0.5 kcal/mol)

## N#Cc1c(Cc2nnno2)cccc1C(=O)CCl

bond: radicals formed, bond dissociation enthalpy (kcal/mol)
- C-Cl: [CH2]C(=O)c1cccc(Cc2nnno2)c1C#N + [Cl], 74.1
- C-C: N#Cc1c([C]=O)cccc1Cc1nnno1 + [CH2]Cl, 79.5
- C-H: N#Cc1c([CH]c2nnno2)cccc1C(=O)CCl + [H], 82.8
- C-H: N#Cc1c(Cc2nnno2)cccc1C(=O)[CH]Cl + [H], 90.0
- C-C: N#Cc1[c]cccc1C(=O)CCl + [CH2]c1nnno1, 95.5
- C-C: N#Cc1[c]cccc1Cc1nnno1 + O=[C]CCl, 95.7
- C-H: N#Cc1c(Cc2nnno2)c[c]cc1C(=O)CCl + [H], 113.7
- C-H: N#Cc1c(Cc2nnno2)[c]ccc1C(=O)CCl + [H], 114.1
- C-H: N#Cc1c(C(=O)CCl)[c]ccc1Cc1nnno1 + [H], 115.4
- C-C: [C]#N + O=C(CCl)c1[c]c(Cc2nnno2)ccc1, 129.5

## C=C(C)c1cccc2ccccc12

- C-H: [CH2]C(=C)c1cccc2ccccc12 + [H], 88.0
- C-C: C=[C]c1cccc2ccccc12 + [CH3], 89.2
- C-C: C=[C]C + [c]1cccc2ccccc12, 111.5
- C-H: [CH]=C(C)c1cccc2ccccc12 + [H], 111.8
- C-H: C=C(C)c1cccc2ccc[c]c12 + [H], 112.2
- C-H: C=C(C)c1cccc2cc[c]cc12 + [H], 112.6
- C-H: C=C(C)c1c[c]cc2ccccc12 + [H], 112.6
- C-H: C=C(C)c1cccc2c[c]ccc12 + [H], 112.8
- C-H: C=C(C)c1cccc2[c]cccc12 + [H], 113.0
- C-H: C=C(C)c1[c]ccc2ccccc12 + [H], 113.1
- C-H: C=C(C)c1cc[c]c2ccccc12 + [H], 113.1

## COC(=O)CCCCC=O

- C-C: [CH2]CCC(=O)OC + [CH2]C=O, 83.5
- C-C: [CH2]CCCC(=O)OC + [CH]=O, 84.1
- C-C: [CH2]C(=O)OC + [CH2]CCC=O, 86.5
- C-O: [CH3] + [O]C(=O)CCCCC=O, 87.6
- C-H: COC(=O)CCCC[C]=O + [H], 89.3
- C-C: [CH2]CC(=O)OC + [CH2]CC=O, 89.7
- C-H: COC(=O)CCC[CH]C=O + [H], 90.7
- C-H: COC(=O)[CH]CCCC=O + [H], 94.2
- C-C: CO[C]=O + [CH2]CCCC=O, 94.5
- C-H: COC(=O)C[CH]CCC=O + [H], 99.1
- C-H: COC(=O)CC[CH]CC=O + [H], 99.4
- C-H: [CH2]OC(=O)CCCCC=O + [H], 99.8
- C-O: C[O] + O=[C]CCCCC=O, 100.9

## CC(F)CC(C)(C)C

- C-C: C[C](C)CC(C)F + [CH3], 85.8
- C-C: [CH2]C(C)F + C[C](C)C, 86.4
- C-C: C[CH]F + [CH2]C(C)(C)C, 90.1
- C-C: [CH3] + CC(C)(C)C[CH]F, 90.9
- C-H: C[C](F)CC(C)(C)C + [H], 97.1
- C-H: CC(F)[CH]C(C)(C)C + [H], 99.6
- C-H: [CH2]C(C)(C)CC(C)F + [H], 102.6
- C-H: [CH2]C(F)CC(C)(C)C + [H], 103.1
- C-F: C[CH]CC(C)(C)C + [F], 114.0